A distorted molecule, computed positions (Å), displacements from the relaxed shape (Å), forces (eV/Å, ±0.009) and work on the way back, half of force times distance (eV). Atoms in the order of the SMILES, hydrogens last

N#Cc1ccc(/C=C/C=C/C(N)=O)cc1

atom,x (Å),y (Å),z (Å),dx (Å),dy (Å),dz (Å),Fx (eV/Å),Fy (eV/Å),Fz (eV/Å),work (eV)
N1,6.42,-2.17,-0.76,0.02,0.02,0.04,-0.57,0.16,-0.08,0.01
C2,5.30,-1.89,-0.61,0.01,0.02,-0.03,0.97,-0.46,0.30,0.00
C3,3.95,-1.56,-0.32,0.02,0.01,-0.01,-1.05,0.65,-0.22,0.01
C4,3.44,-0.37,-0.86,0.05,0.02,-0.03,-3.01,-2.42,2.23,0.13
C5,2.05,-0.05,-0.61,-0.02,0.00,-0.03,2.64,0.80,-0.58,0.02
C6,1.28,-0.81,0.21,0.02,0.08,0.01,0.17,-3.61,0.97,0.14
C7,-0.13,-0.57,0.46,0.01,0.02,-0.04,0.75,-0.96,1.03,0.03
C8,-0.84,0.43,0.00,0.02,-0.02,-0.02,-2.49,-0.29,0.76,0.03
C9,-2.24,0.65,0.29,0.00,0.00,-0.08,1.74,-5.03,3.63,0.15
C10,-2.97,1.61,-0.08,0.02,-0.05,0.01,-1.36,5.48,-3.86,0.17
C11,-4.40,1.77,0.26,0.01,-0.01,-0.07,0.96,-5.13,4.80,0.14
N12,-4.95,2.82,-0.14,0.13,-0.02,0.06,-8.05,5.81,-2.15,0.65
O13,-4.98,1.02,1.11,-0.04,0.02,0.01,1.21,0.75,-1.96,0.03
C14,1.83,-2.10,0.74,0.02,-0.04,0.02,0.15,3.76,-1.94,0.09
C15,3.13,-2.43,0.47,0.00,-0.02,0.00,0.12,1.28,-0.68,0.01
H16,4.05,0.21,-1.42,0.04,-0.05,0.01,1.39,1.66,-1.50,0.02
H17,1.67,0.88,-1.00,-0.01,0.02,-0.02,-0.09,0.10,-0.19,0.00
H18,-0.59,-1.28,1.14,0.05,0.00,-0.02,-0.16,0.01,-0.01,0.00
H19,-0.46,1.11,-0.65,-0.05,-0.06,0.01,1.48,1.95,-1.87,0.10
H20,-2.75,-0.04,1.04,-0.04,0.02,0.00,0.75,0.58,-1.19,0.01
H21,-2.54,2.45,-0.77,0.04,0.05,-0.01,-0.76,-1.60,1.22,0.06
H22,-4.68,3.45,-0.87,-0.02,0.02,0.03,0.94,-0.27,-0.18,0.01
H23,-6.12,2.96,-0.02,-0.07,0.02,-0.03,4.61,-0.99,0.08,0.17
H24,1.19,-2.69,1.31,-0.01,0.02,-0.02,-0.88,-1.10,0.97,0.02
H25,3.56,-3.31,0.85,0.01,0.01,-0.02,0.51,-1.14,0.42,0.01

Sum of the work: 2.00 eV. Energy above the relaxed shape: 2.05 eV